Calculated torsional profiles of FC(F)(F)O[C@@H]1CN1 (isolated molecules, the rest relaxed at each angle, atoms numbered as in the SMILES, hydrogens last, ±0.1 kcal/mol):

F1-C2-O5-C6 angle (degrees)  energy (kcal/mol)
0                            2.6
30                           1.5
60                           0.0
90                           1.0
120                          2.6
150                          1.6
180                          0.0
210                          1.1
240                          2.7
270                          1.5
300                          0.0
330                          1.1